## Reaction energies (calculated, gas phase, 298.15 K, from a machine-learned potential, ±0.7 kcal/mol)

reaction: type | reaction enthalpy (kcal/mol) | Gibbs energy of reaction (kcal/mol)
Nc1ccc(C2CCC(OC(F)(F)F)CC2)cc1 + O[N+](=O)[O-] → Nc1ccc(C2CCC(OC(F)(F)F)CC2)c([N+](=O)[O-])c1 + O: nitration of the aromatic ring with nitric acid | -28.3 | -26.4
Nc1ccc(C2CCC(OC(F)(F)F)CC2)cc1 + ClCl → Nc1ccc(C2(Cl)CCC(OC(F)(F)F)CC2)cc1 + Cl: chlorination of a saturated carbon | -31.0 | -29.8
Nc1ccc(C2CCC(OC(F)(F)F)CC2)cc1 + O[N+](=O)[O-] → Nc1ccc(C2CCC(OC(F)(F)F)CC2)cc1[N+](=O)[O-] + O: nitration of the aromatic ring with nitric acid | -32.4 | -30.5
Nc1ccc(C2CCC(OC(F)(F)F)CC2)cc1 + ClCl → Nc1ccc(C2CCC(OC(F)(F)F)CC2Cl)cc1 + Cl: chlorination of a saturated carbon | -30.6 | -29.8
Nc1ccc(C2CCC(OC(F)(F)F)CC2)cc1 + ClCl → Nc1ccc(C2CCC(OC(F)(F)F)CC2)cc1Cl + Cl: chlorination of the aromatic ring | -30.6 | -29.5
Nc1ccc(C2CCC(OC(F)(F)F)CC2)cc1 + ClCl → Nc1ccc(C2CCC(OC(F)(F)F)CC2)c(Cl)c1 + Cl: chlorination of the aromatic ring | -29.3 | -28.6
O=C(O)C1CCC(Oc2ccccc2)CC1 + ClCl → O=C(O)C1CCC(Oc2ccccc2)C(Cl)C1 + Cl: chlorination of a saturated carbon | -31.2 | -30.4
O=C(O)C1CCC(Oc2ccccc2)CC1 + O[N+](=O)[O-] → O=C(O)C1CCC(Oc2ccc([N+](=O)[O-])cc2)CC1 + O: nitration of the aromatic ring with nitric acid | -31.8 | -30.2
O=C(O)C1CCC(Oc2ccccc2)CC1 + CN → CNC(=O)C1CCC(Oc2ccccc2)CC1 + O: condensation of the acid with methylamine | -6.6 | -5.9
O=C(O)C1CCC(Oc2ccccc2)CC1 → c1ccc(OC2CCCCC2)cc1 + O=C=O: loss of carbon dioxide | -5.3 | -16.1
O=C(O)C1CCC(Oc2ccccc2)CC1 + CO → COC(=O)C1CCC(Oc2ccccc2)CC1 + O: esterification with methanol | -5.0 | -3.6
O=C(O)C1CCC(Oc2ccccc2)CC1 + C → CC1CCC(Oc2ccccc2)CC1 + O=CO: exchange of groups with methane | 8.7 | 6.6
O=C(O)C1CCC(Oc2ccccc2)CC1 + ClCl → O=C(O)C1CCC(Oc2ccc(Cl)cc2)CC1 + Cl: chlorination of the aromatic ring | -29.1 | -28.5
O=C(O)C1CCC(Oc2ccccc2)CC1 + O[N+](=O)[O-] → O=C(O)C1CCC(Oc2ccccc2[N+](=O)[O-])CC1 + O: nitration of the aromatic ring with nitric acid | -25.5 | -24.2
O=C(O)C1CCCCC1 + ClCl → O=C(O)C1(Cl)CCCCC1 + Cl: chlorination of a saturated carbon | -29.0 | -27.9
O=C(O)C1CCCCC1 → C1CCCCC1 + O=C=O: loss of carbon dioxide | -5.1 | -14.6
O=C(O)C1CCCCC1 + CN → CNC(=O)C1CCCCC1 + O: condensation of the acid with methylamine | -6.3 | -6.0
O=C(O)C1CCCCC1 + ClCl → O=C(O)C1CCCCC1Cl + Cl: chlorination of a saturated carbon | -31.3 | -30.8
O=C(O)C1CCCCC1 + CO → COC(=O)C1CCCCC1 + O: esterification with methanol | -4.9 | -3.7
O=C(O)C1CCCCC1 + C → CC1CCCCC1 + O=CO: exchange of groups with methane | 9.0 | 7.2
O=C(O)CC1CCC(C(F)F)CC1 + C → CC1CCC(CC(=O)O)CC1 + FCF: exchange of groups with methane | 8.8 | 6.9
O=C(O)CC1CCC(C(F)F)CC1 + CN → CNC(=O)CC1CCC(C(F)F)CC1 + O: condensation of the acid with methylamine | -6.7 | -6.2
O=C(O)CC1CCC(C(F)F)CC1 + ClCl → O=C(O)CC1CCC(C(F)(F)Cl)CC1 + Cl: chlorination of a saturated carbon | -30.0 | -29.1
O=C(O)CC1CCC(C(F)F)CC1 + C → CCC1CCC(C(F)F)CC1 + O=CO: exchange of groups with methane | 10.5 | 8.3
O=C(O)CC1CCC(C(F)F)CC1 → CC1CCC(C(F)F)CC1 + O=C=O: loss of carbon dioxide | -6.6 | -17.4
O=C(O)CC1CCC(C(F)F)CC1 + CO → COC(=O)CC1CCC(C(F)F)CC1 + O: esterification with methanol | -5.3 | -4.0
O=C(O)CC1CCC(C(F)F)CC1 + ClCl → O=C(O)CC1(Cl)CCC(C(F)F)CC1 + Cl: chlorination of a saturated carbon | -30.8 | -29.7
O=C(O)CC1CCC(CCO)CC1 + C → CCC1CCC(CC(=O)O)CC1 + CO: exchange of groups with methane | 5.7 | 3.5
O=C(O)CC1CCC(CCO)CC1 + ClCl → O=C(O)CC1CCC(C(Cl)CO)CC1 + Cl: chlorination of a saturated carbon | -32.2 | -31.1
O=C(O)CC1CCC(CCO)CC1 + CN → CNC(=O)CC1CCC(CCO)CC1 + O: condensation of the acid with methylamine | -5.1 | -4.7
O=C(O)CC1CCC(CCO)CC1 + ClCl → O=C(O)CC1CCC(CC(O)Cl)CC1 + Cl: chlorination of a saturated carbon | -33.3 | -32.0
O=C(O)CC1CCC(CCO)CC1 + CO → COC(=O)CC1CCC(CCO)CC1 + O: esterification with methanol | -3.6 | -2.8
O=C(O)CC1CCC(CCO)CC1 → O=CCC1CCC(CC(=O)O)CC1 + [H][H]: loss of hydrogen from the alcohol | 16.5 | 7.6
O=C(O)CC1CCC(CCO)CC1 → C=CC1CCC(CC(=O)O)CC1 + O: loss of water | 8.0 | -3.3
O=C(O)CC1CCC(CCO)CC1 → CC1CCC(CCO)CC1 + O=C=O: loss of carbon dioxide | -6.4 | -17.2
O=C(O)CC1CCC(CO)CC1 + C → CCC1CCC(CO)CC1 + O=CO: exchange of groups with methane | 10.6 | 8.6
O=C(O)CC1CCC(CO)CC1 + CO → COC(=O)CC1CCC(CO)CC1 + O: esterification with methanol | -4.8 | -3.4
O=C(O)CC1CCC(CO)CC1 + CN → CNC(=O)CC1CCC(CO)CC1 + O: condensation of the acid with methylamine | -6.3 | -5.9
O=C(O)CC1CCC(CO)CC1 → C=C1CCC(CC(=O)O)CC1 + O: loss of water | 6.7 | -4.3
O=C(O)CC1CCC(CO)CC1 + ClCl → O=C(O)C(Cl)C1CCC(CO)CC1 + Cl: chlorination of a saturated carbon | -25.6 | -24.9
O=C(O)CC1CCC(CO)CC1 + ClCl → O=C(O)CC1CCC(Cl)(CO)CC1 + Cl: chlorination of a saturated carbon | -34.6 | -33.2
O=C(O)CC1CCC(CO)CC1 → O=CC1CCC(CC(=O)O)CC1 + [H][H]: loss of hydrogen from the alcohol | 16.8 | 8.2
O=C(O)CC1CCC(CO)CC1 + C → CC(=O)O + CC1CCC(CO)CC1: exchange of groups with methane | 2.6 | 0.0
O=CC1CCC(C2CC2)CC1 + C#N → N#CC(O)C1CCC(C2CC2)CC1: addition of hydrogen cyanide to the carbonyl group | -13.6 | -2.4
O=CC1CCC(C2CC2)CC1 + NO → ON=CC1CCC(C2CC2)CC1 + O: oxime formation | -13.0 | -11.6
O=CC1CCC(C2CC2)CC1 + [H][H] → CCCC1CCC(C=O)CC1: opening of the three-membered ring with hydrogen | -35.2 | -27.6
O=CC1CCC(C2CC2)CC1 + ClCl → O=CC1CCC(Cl)(C2CC2)CC1 + Cl: chlorination of a saturated carbon | -33.0 | -31.6
O=CC1CCC(C2CC2)CC1 + CO → COC(O)C1CCC(C2CC2)CC1: addition of methanol to the carbonyl group | -10.0 | 3.0
O=CC1CCC(C2CC2)CC1 + C → C=O + CC1CCC(C2CC2)CC1: exchange of groups with methane | 10.2 | 9.2
O=CC1CCC(C2CC2)CC1 + OO → O=C(O)C1CCC(C2CC2)CC1 + O: oxidation of the C(=O)-H group with hydrogen peroxide | -88.5 | -87.1
O=CC1CCC(C2CC2)CC1 + [H][H] → CC(C)C1CCC(C=O)CC1: opening of the three-membered ring with hydrogen | -35.5 | -27.5
O=CC1CCC(C=O)CC1 + CN → CN=CC1CCC(C=O)CC1 + O: imine formation with methylamine | -4.8 | -3.6
O=CC1CCC(C=O)CC1 + OO → O=CC1CCC(C(=O)O)CC1 + O: oxidation of the C(=O)-H group with hydrogen peroxide | -88.5 | -87.1
O=CC1CCC(C=O)CC1 + ClCl → O=CC1CCC(Cl)(C=O)CC1 + Cl: chlorination of a saturated carbon | -31.4 | -30.4
O=CC1CCC(C=O)CC1 + C#N → N#CC(O)C1CCC(C=O)CC1: addition of hydrogen cyanide to the carbonyl group | -13.4 | -2.3
O=CC1CCC(C=O)CC1 + [H][H] → O=CC1CCC(CO)CC1: hydrogenation of the C=O bond | -17.1 | -8.4
O=CC1CCC(C=O)CC1 + CO → COC(O)C1CCC(C=O)CC1: addition of methanol to the carbonyl group | -12.1 | 0.8
O=CC1CCC(C=O)CC1 + O → O=CC1CCC(C(O)O)CC1: hydration of the carbonyl group | -7.2 | 4.3
O=CC1CCC(C=O)CC1 + NO → O=CC1CCC(C=NO)CC1 + O: oxime formation | -12.9 | -11.6